Heats of reaction, computed (gas phase, 298.15 K, ±0.6 kcal/mol)

| reaction | type | heat of reaction (kcal/mol) | ΔG (kcal/mol) |
| --- | --- | --- | --- |
| Cc1cncc(O)c1 + O[N+](=O)[O-] (nitric acid) ⇌ Cc1cc(O)cnc1[N+](=O)[O-] + O (water) | nitration of the aromatic ring with nitric acid | -28.0 | -26.0 |
| Cc1cncc(O)c1 + ClCl (chlorine) ⇌ Cc1cc(O)cnc1Cl + Cl (hydrogen chloride) | chlorination of the aromatic ring | -31.0 | -29.9 |
| Cc1cncc(O)c1 + ClCl (chlorine) ⇌ Oc1cncc(CCl)c1 + Cl (hydrogen chloride) | chlorination of a saturated carbon | -26.4 | -25.5 |
| Cc1cncc(O)c1 + ClCl (chlorine) ⇌ Cc1cnc(Cl)c(O)c1 + Cl (hydrogen chloride) | chlorination of the aromatic ring | -33.0 | -32.3 |
| Cc1cncc(O)c1 + O[N+](=O)[O-] (nitric acid) ⇌ Cc1cnc([N+](=O)[O-])c(O)c1 + O (water) | nitration of the aromatic ring with nitric acid | -33.4 | -31.6 |